Computed electron affinities of radicals (isolated molecules, 298.15 K, ±0.02 eV):

radical,anion,electron affinity (eV)
[O]P(=O)(O)CCCC=O,O=CCCCP(=O)([O-])O,4.388
[O]CCCCON=O,O=NOCCCC[O-],2.257